Geometry and vibrations, calculated (isolated molecules, Å, at the energy minimum)

**CC(=O)Cc1c[nH]c(=O)nc1N, C7H9N3O2**

Frequencies (harmonic, cm-1): 50, 66, 95, 137, 158, 208, 249, 305, 381, 392, 408, 459, 526, 549, 557, 586, 604, 618, 633, 738, 769, 788, 807, 826, 911, 931, 943, 1022, 1049, 1132, 1168, 1205, 1218, 1273, 1296, 1319, 1370, 1398, 1449, 1468, 1479, 1485, 1498, 1573, 1666, 1716, 1764, 1774, 3042, 3051, 3109, 3113, 3169, 3197, 3532, 3637, 3679
Zero-point energy: 4.497 eV
Entropy at 298.15 K (vibrations below 60 cm^-1 counted as 60): 435.2 J/(mol K)
Rotational constants (GHz): 1.968, 0.598, 0.505

21
C7H9N3O2
C -2.11 0.61 -1.84
C -2.01 0.10 -0.44
O -2.65 0.58 0.48
C -1.03 -1.03 -0.18
C 0.33 -0.49 0.14
C 1.38 -0.62 -0.70
N 2.61 -0.16 -0.36
C 2.89 0.45 0.88
O 4.02 0.80 1.11
N 1.83 0.59 1.74
C 0.63 0.17 1.40
N -0.36 0.31 2.31
H -1.12 0.80 -2.25
H -2.71 1.52 -1.87
H -2.58 -0.15 -2.47
H -0.96 -1.66 -1.06
H -1.41 -1.63 0.65
H 1.30 -1.11 -1.66
H 3.40 -0.27 -0.97
H -1.32 0.33 2.00
H -0.11 0.86 3.11

**CC(=O)Nc1c[nH]c(=O)nc1N, C6H8N4O2**

Frequencies (harmonic, cm-1): 26, 60, 72, 111, 172, 208, 308, 312, 358, 397, 407, 442, 510, 544, 563, 597, 612, 641, 647, 660, 751, 777, 789, 843, 926, 941, 980, 1025, 1061, 1138, 1204, 1244, 1280, 1313, 1337, 1409, 1451, 1478, 1494, 1510, 1538, 1576, 1653, 1720, 1749, 1776, 3061, 3146, 3153, 3212, 3525, 3636, 3640, 3658
Zero-point energy: 4.193 eV
Entropy at 298.15 K (vibrations below 60 cm^-1 counted as 60): 437.6 J/(mol K)
Rotational constants (GHz): 2.458, 0.553, 0.477

20
C6H8N4O2
C 1.07 -2.77 1.56
C 0.17 -1.69 1.03
O -1.01 -1.62 1.33
N 0.76 -0.79 0.20
C 0.09 0.28 -0.46
C 0.22 0.43 -1.80
N -0.28 1.52 -2.41
C -0.91 2.57 -1.73
O -1.27 3.55 -2.35
N -1.09 2.39 -0.38
C -0.64 1.33 0.23
N -0.82 1.23 1.57
H 0.71 -3.72 1.19
H 2.11 -2.64 1.28
H 0.99 -2.78 2.65
H 1.75 -0.88 0.04
H 0.73 -0.30 -2.41
H -0.18 1.65 -3.41
H -1.43 1.94 1.94
H -0.97 0.29 1.92

**CCc1c[nH]c(=O)nc1N, C6H9N3O**

Frequencies (harmonic, cm-1): 72, 113, 199, 203, 242, 277, 319, 331, 407, 411, 496, 544, 560, 606, 626, 738, 751, 787, 788, 816, 930, 943, 1002, 1082, 1115, 1119, 1181, 1218, 1288, 1307, 1355, 1388, 1420, 1450, 1483, 1503, 1510, 1518, 1578, 1642, 1721, 1771, 3006, 3041, 3043, 3116, 3128, 3220, 3608, 3638, 3746
Zero-point energy: 4.238 eV
Entropy at 298.15 K (vibrations below 60 cm^-1 counted as 60): 394.0 J/(mol K)
Rotational constants (GHz): 2.474, 1.002, 0.720

19
C6H9N3O
C 0.97 -0.41 -2.35
C 0.38 -1.04 -1.10
C 0.01 -0.06 -0.02
C 0.21 1.27 -0.10
N -0.17 2.09 0.91
C -0.78 1.64 2.09
O -1.09 2.46 2.94
N -0.98 0.29 2.19
C -0.61 -0.50 1.21
N -0.88 -1.82 1.36
H 1.19 -1.18 -3.09
H 0.27 0.29 -2.80
H 1.89 0.12 -2.13
H 1.10 -1.76 -0.69
H -0.51 -1.62 -1.37
H 0.66 1.75 -0.96
H -0.03 3.09 0.85
H -1.19 -2.10 2.28
H -0.44 -2.50 0.78

**COCc1c[nH]c(=O)nc1N, C6H9N3O2**

Frequencies (harmonic, cm-1): 64, 70, 111, 164, 204, 237, 291, 356, 374, 410, 436, 506, 542, 575, 599, 618, 636, 739, 772, 790, 819, 923, 938, 950, 1020, 1122, 1141, 1186, 1197, 1219, 1235, 1298, 1304, 1364, 1398, 1451, 1474, 1493, 1498, 1502, 1518, 1581, 1646, 1722, 1774, 3005, 3008, 3071, 3090, 3149, 3197, 3562, 3637, 3697
Zero-point energy: 4.382 eV
Entropy at 298.15 K (vibrations below 60 cm^-1 counted as 60): 416.3 J/(mol K)
Rotational constants (GHz): 2.341, 0.734, 0.627

20
C6H9N3O2
C 1.10 2.22 0.81
O 1.54 0.97 1.30
C 0.46 0.08 1.57
C -0.26 -0.36 0.34
C -1.60 -0.24 0.19
N -2.22 -0.73 -0.90
C -1.54 -1.42 -1.93
O -2.19 -1.86 -2.86
N -0.18 -1.51 -1.81
C 0.42 -1.02 -0.76
N 1.76 -1.15 -0.67
H 1.99 2.83 0.66
H 0.57 2.12 -0.14
H 0.45 2.71 1.53
H -0.25 0.55 2.26
H 0.92 -0.77 2.07
H -2.23 0.24 0.93
H -3.22 -0.66 -1.02
H 2.26 -0.51 -0.07
H 2.22 -1.49 -1.50

**CSc1c[nH]c(=O)nc1N, C5H7N3OS**

Frequencies (harmonic, cm-1): 70, 80, 147, 166, 204, 254, 329, 367, 403, 421, 442, 541, 580, 592, 641, 667, 720, 764, 779, 790, 935, 950, 980, 995, 1099, 1121, 1203, 1278, 1322, 1354, 1446, 1472, 1476, 1492, 1564, 1624, 1688, 1777, 3050, 3148, 3150, 3215, 3578, 3630, 3714
Zero-point energy: 3.485 eV
Entropy at 298.15 K (vibrations below 60 cm^-1 counted as 60): 406.1 J/(mol K)
Rotational constants (GHz): 2.476, 0.769, 0.640

17
C5H7N3OS
C 1.40 0.63 2.24
S 1.88 0.83 0.51
C 0.55 0.02 -0.29
C 0.67 -1.24 -0.78
N -0.36 -1.83 -1.41
C -1.62 -1.22 -1.58
O -2.50 -1.85 -2.14
N -1.75 0.06 -1.12
C -0.74 0.64 -0.52
N -0.92 1.90 -0.05
H 2.14 1.16 2.84
H 0.42 1.07 2.42
H 1.39 -0.42 2.52
H 1.59 -1.80 -0.68
H -0.28 -2.77 -1.78
H -1.76 2.37 -0.35
H -0.11 2.45 0.17

**Nc1nc(=O)[nH]cc1-c1ccc(C(F)(F)F)cc1, C11H8F3N3O**

Frequencies (harmonic, cm-1): 8, 39, 52, 63, 113, 144, 198, 198, 208, 272, 360, 367, 383, 404, 418, 418, 426, 449, 515, 547, 571, 583, 592, 619, 624, 634, 645, 719, 758, 770, 779, 793, 799, 861, 867, 939, 944, 982, 999, 1020, 1040, 1093, 1117, 1128, 1180, 1198, 1207, 1209, 1259, 1302, 1326, 1342, 1358, 1360, 1434, 1450, 1487, 1558, 1568, 1618, 1639, 1666, 1710, 1777, 3189, 3192, 3206, 3211, 3214, 3594, 3632, 3727
Zero-point energy: 5.026 eV
Entropy at 298.15 K (vibrations below 60 cm^-1 counted as 60): 512.1 J/(mol K)
Rotational constants (GHz): 1.450, 0.164, 0.155

26
C11H8F3N3O
N 1.58 -1.57 1.70
C 1.22 -2.12 0.52
N 1.65 -3.33 0.28
C 1.33 -3.97 -0.89
O 1.66 -5.09 -1.19
N 0.56 -3.22 -1.81
C 0.11 -1.97 -1.57
C 0.40 -1.35 -0.40
C -0.08 0.02 -0.11
C 0.12 1.04 -1.04
C -0.36 2.32 -0.81
C -1.04 2.60 0.37
C -1.50 3.99 0.67
F -0.60 4.66 1.41
F -2.65 4.00 1.36
F -1.70 4.70 -0.44
C -1.25 1.59 1.31
C -0.78 0.31 1.07
H 2.28 -2.07 2.22
H 1.50 -0.58 1.84
H 0.33 -3.70 -2.66
H -0.49 -1.51 -2.33
H 0.67 0.83 -1.95
H -0.19 3.11 -1.53
H -1.79 1.80 2.22
H -0.97 -0.48 1.78